Heats of reaction, calculated (gas phase, 298.15 K, ±0.6 kcal/mol)

reaction: type | heat of reaction (kcal/mol)
O=CCCC(=O)C1CC1 + OO -> O=C(O)CCC(=O)C1CC1 + O: oxidation of the C(=O)-H group with hydrogen peroxide | -88.6
O=CCCC(=O)C1CC1 + NO -> O=C(CCC=NO)C1CC1 + O: oxime formation | -12.0
CCC(=O)NCF + C -> CCC + O=CNCF: exchange of groups with methane | 8.5
CCC(=O)NCF + O -> CCC(=O)O + NCF: hydrolysis of the C(=O)-N bond | -0.4
FC(F)c1cscn1 + C -> Cc1cscn1 + FCF: exchange of groups with methane | 3.3
FC(F)c1cscn1 + ClCl -> FC(F)(Cl)c1cscn1 + Cl: chlorination of a saturated carbon | -28.9
C=NOC(=O)CC + ClCl -> C=NOC(=O)CCCl + Cl: chlorination of a saturated carbon | -27.6
C=NOC(=O)CC + [H][H] -> CCC(=O)ONC: hydrogenation of the C=N bond | -21.9
C1NC2CSCC12 + ClCl -> ClC1SCC2NCC21 + Cl: chlorination of a saturated carbon | -30.0
C1NC2CSCC12 + OO -> O=S1CC2CNC2C1 + O: oxidation of the sulfur atom with hydrogen peroxide | -50.9
ClCC1CCCCC1 + O -> OCC1CCCCC1 + Cl: exchange of chlorine for hydroxyl | 6.9
ClCC1CCCCC1 -> C=C1CCCCC1 + Cl: loss of hydrogen chloride | 13.6
COC(=O)CSC + ClCl -> CSCC(=O)OCCl + Cl: chlorination of a saturated carbon | -28.2
COC(=O)CSC + C -> COC(C)=O + CSC: exchange of groups with methane | 1.7
OCc1ccn[nH]1 + C -> CO + Cc1ccn[nH]1: exchange of groups with methane | 4.5
OCc1ccn[nH]1 + ClCl -> OCc1cc(Cl)n[nH]1 + Cl: chlorination of the aromatic ring | -27.6
[SiH3]c1ccncn1 + O[N+](=O)[O-] -> O=[N+]([O-])c1cc([SiH3])ncn1 + O: nitration of the aromatic ring with nitric acid | -26.5
[SiH3]c1ccncn1 + O[N+](=O)[O-] -> O=[N+]([O-])c1nccc([SiH3])n1 + O: nitration of the aromatic ring with nitric acid | -24.2
C=CCC(Br)CC + Cl -> CCC(Br)CCCCl: addition of hydrogen chloride to the C=C bond | -15.8
C=CCC(Br)CC + Cl -> C=CCC(Cl)CC + Br: exchange of bromine for chlorine | 1.8
CCOc1oncc1F + ClCl -> CC(Cl)Oc1oncc1F + Cl: chlorination of a saturated carbon | -30.8
CCOc1oncc1F + O[N+](=O)[O-] -> CCOc1onc([N+](=O)[O-])c1F + O: nitration of the aromatic ring with nitric acid | -18.6
NCCC(=O)Br + ClCl -> NCC(Cl)C(=O)Br + Cl: chlorination of a saturated carbon | -25.1
NCCC(=O)Br + C -> CCC(=O)Br + CN: exchange of groups with methane | 5.0